## Vibrations (computed, gas phase, harmonic)

### CC(C)(C)CC(C)(C)[C@H]1CN[C@H](/C=C\C#N)C[C@@H](Cl)C1, C17H29ClN2

Vibrational wavenumbers, cm⁻¹: 18, 25, 46, 51, 71, 91, 108, 137, 175, 181, 191, 232, 241, 244, 259, 270, 280, 286, 297, 311, 318, 319, 326, 337, 355, 366, 372, 386, 406, 422, 454, 462, 470, 490, 529, 547, 584, 612, 677, 731, 760, 774, 806, 816, 847, 868, 882, 896, 901, 934, 943, 950, 957, 959, 970, 982, 987, 996, 1007, 1026, 1050, 1054, 1066, 1092, 1110, 1124, 1142, 1153, 1188, 1194, 1210, 1222, 1225, 1254, 1260, 1270, 1279, 1287, 1300, 1325, 1329, 1336, 1353, 1359, 1376, 1384, 1395, 1400, 1403, 1406, 1407, 1413, 1424, 1432, 1433, 1480, 1483, 1484, 1489, 1491, 1498, 1499, 1502, 1504, 1512, 1514, 1517, 1521, 1524, 1534, 1676, 2275, 2985, 2994, 3003, 3022, 3027, 3030, 3031, 3038, 3041, 3043, 3052, 3056, 3094, 3097, 3098, 3100, 3100, 3103, 3104, 3109, 3115, 3117, 3120, 3121, 3132, 3138, 3172, 3206, 3550
Zero-point energy: 1147.8 kJ/mol
Entropy at 298.15 K (vibrations below 60 cm^-1 counted as 60): 635.4 J/(mol K)
Rotational constants (GHz): 0.474, 0.160, 0.142

### CC(C)(C)CC(C)(C)[C@H]1CN[C@@H](/C=C/C#N)C[C@H](Cl)C1, C17H29ClN2

Vibrational wavenumbers, cm⁻¹: 31, 40, 53, 65, 69, 104, 114, 134, 137, 152, 185, 210, 223, 234, 238, 265, 271, 272, 289, 308, 314, 327, 330, 361, 381, 384, 388, 407, 411, 435, 444, 458, 474, 502, 518, 528, 559, 618, 679, 695, 744, 774, 801, 829, 856, 867, 877, 886, 923, 940, 951, 955, 960, 964, 973, 985, 998, 1004, 1017, 1027, 1038, 1051, 1056, 1081, 1105, 1107, 1157, 1169, 1185, 1198, 1210, 1224, 1248, 1258, 1261, 1266, 1272, 1289, 1292, 1317, 1331, 1343, 1359, 1361, 1372, 1381, 1388, 1399, 1400, 1403, 1406, 1409, 1417, 1428, 1432, 1470, 1476, 1481, 1487, 1489, 1491, 1494, 1499, 1505, 1510, 1514, 1518, 1521, 1527, 1533, 1690, 2275, 3009, 3011, 3020, 3021, 3027, 3029, 3031, 3032, 3037, 3040, 3048, 3056, 3084, 3092, 3092, 3097, 3098, 3099, 3101, 3103, 3104, 3110, 3117, 3126, 3140, 3143, 3166, 3203, 3536
Zero-point energy: 1147.2 kJ/mol
Entropy at 298.15 K (vibrations below 60 cm^-1 counted as 60): 639.5 J/(mol K)
Rotational constants (GHz): 0.519, 0.142, 0.124

### C=C[C@H](S)C[C@H](C=C)c1ccc(Cl)cc1, C13H15ClS

Vibrational wavenumbers, cm⁻¹: 34, 36, 50, 77, 86, 106, 130, 168, 189, 221, 238, 264, 291, 321, 334, 355, 416, 426, 442, 463, 543, 557, 602, 641, 656, 707, 737, 749, 805, 844, 846, 878, 937, 938, 942, 962, 972, 985, 1000, 1001, 1017, 1028, 1036, 1103, 1120, 1122, 1148, 1157, 1198, 1199, 1222, 1266, 1288, 1294, 1316, 1319, 1331, 1346, 1365, 1392, 1440, 1456, 1461, 1486, 1529, 1620, 1644, 1686, 1688, 2709, 3024, 3030, 3068, 3082, 3143, 3146, 3158, 3158, 3179, 3184, 3210, 3211, 3239, 3243
Zero-point energy: 634.1 kJ/mol
Entropy at 298.15 K (vibrations below 60 cm^-1 counted as 60): 532.7 J/(mol K)
Rotational constants (GHz): 0.619, 0.272, 0.232

### C=C[C@H](S)C[C@@H](C=C)c1ccc(Cl)cc1, C13H15ClS

Vibrational wavenumbers, cm⁻¹: 29, 34, 43, 66, 81, 100, 132, 164, 198, 232, 234, 266, 292, 316, 329, 354, 390, 406, 415, 482, 522, 540, 636, 647, 651, 706, 740, 794, 815, 841, 844, 877, 885, 938, 939, 957, 966, 972, 981, 1015, 1018, 1034, 1062, 1106, 1120, 1124, 1127, 1173, 1198, 1204, 1225, 1256, 1278, 1301, 1315, 1322, 1324, 1346, 1371, 1377, 1440, 1461, 1462, 1492, 1530, 1620, 1644, 1685, 1689, 2706, 3033, 3049, 3073, 3086, 3138, 3140, 3146, 3151, 3177, 3180, 3210, 3212, 3236, 3236
Zero-point energy: 633.5 kJ/mol
Entropy at 298.15 K (vibrations below 60 cm^-1 counted as 60): 535.6 J/(mol K)
Rotational constants (GHz): 0.617, 0.264, 0.227

### NCc1ncccc1-c1cccs1, C10H10N2S

Vibrational wavenumbers, cm⁻¹: 56, 84, 106, 127, 141, 246, 278, 294, 316, 376, 430, 492, 509, 552, 608, 612, 628, 691, 712, 764, 789, 820, 826, 871, 877, 879, 943, 963, 976, 998, 1009, 1056, 1070, 1089, 1100, 1135, 1176, 1213, 1243, 1274, 1279, 1302, 1329, 1390, 1425, 1465, 1482, 1495, 1516, 1572, 1610, 1633, 1655, 3030, 3104, 3176, 3184, 3205, 3211, 3222, 3254, 3490, 3576
Zero-point energy: 478.1 kJ/mol
Entropy at 298.15 K (vibrations below 60 cm^-1 counted as 60): 438.0 J/(mol K)
Rotational constants (GHz): 1.205, 0.562, 0.406

### O=C(N[C@H]1C[C@H](Cl)CC[C@@H](COc2nnno2)C1)c1ccccc1, C16H19ClN4O3

Vibrational wavenumbers, cm⁻¹: 17, 24, 31, 34, 51, 57, 69, 85, 111, 132, 150, 170, 182, 211, 229, 240, 266, 280, 290, 328, 371, 373, 389, 410, 412, 429, 450, 476, 485, 524, 537, 599, 625, 675, 688, 690, 702, 723, 749, 775, 793, 809, 816, 858, 862, 865, 903, 913, 933, 947, 968, 995, 996, 1013, 1017, 1021, 1040, 1047, 1049, 1054, 1068, 1091, 1101, 1116, 1143, 1146, 1165, 1174, 1176, 1185, 1200, 1204, 1217, 1259, 1276, 1286, 1294, 1313, 1324, 1330, 1339, 1352, 1359, 1371, 1382, 1399, 1402, 1403, 1420, 1432, 1435, 1456, 1480, 1484, 1493, 1497, 1501, 1512, 1519, 1547, 1629, 1632, 1652, 1722, 3006, 3020, 3030, 3033, 3042, 3048, 3058, 3079, 3091, 3093, 3098, 3106, 3121, 3177, 3188, 3198, 3208, 3214, 3647
Zero-point energy: 908.5 kJ/mol
Entropy at 298.15 K (vibrations below 60 cm^-1 counted as 60): 651.3 J/(mol K)
Rotational constants (GHz): 0.234, 0.099, 0.073